# Enthalpies of isomers, calculated (isolated molecules, 298.15 K)

## C11H11ClO2 (±1 kJ/mol)

isomer,ΔH relative to the lowest isomer listed (kJ/mol)
CC(=O)O/C(C)=C/c1ccc(Cl)cc1,4
CC(=O)O/C(C)=C\c1ccc(Cl)cc1,0

## C9H17NO (±0.9 kJ/mol)

isomer,ΔH relative to the lowest isomer listed (kJ/mol)
C1CC[C@@H]2CNCOC[C@@H]2C1,4
C1CC[C@H]2COCNC[C@@H]2C1,0

## C7H15NO2SSi (±0.9 kJ/mol)

isomer,ΔH relative to the lowest isomer listed (kJ/mol)
C[S@](=O)[C@@](O)(C#N)C[Si](C)(C)C,9
C[S@](=O)[C@](O)(C#N)C[Si](C)(C)C,0

## C7H8F3NO5 (±3 kJ/mol)

isomer,ΔH relative to the lowest isomer listed (kJ/mol)
O=C(O)[C@H]1O[C@@H](/C=N/O)C[C@@H]1OC(F)(F)F,195
CC(=O)NCC(=O)OC(=O)COC(F)(F)F,0